Computed isomers of C11H11FN2OS (isolated molecules, 298.15 K, ±0.3 kcal/mol)

isomer,ΔH relative to the lowest isomer listed (kcal/mol)
C#C[C@@H]1N[C@H](F)c2sc(C(C)=O)nc2[C@@H]1C,2.2
C#C[C@@H]1N[C@H](F)c2sc(C(C)=O)nc2[C@H]1C,2.1
C#C[C@@H]1N[C@@H](F)c2sc(C(C)=O)nc2[C@@H]1C,0.4
C#C[C@@H]1N[C@@H](F)c2sc(C(C)=O)nc2[C@H]1C,0.0